Computed reaction enthalpies from bond strengths (gas phase, 298.15 K, bond dissociation enthalpies in kcal/mol, ±0.5 kcal/mol):

CC#CC1CN=NN1 + F → FC1CN=NN1 + C#CC; broken C-C in CC#CC1CN=NN1 114.4, F-H in F 136.3; formed C-F in FC1CN=NN1 110.6, C-H in C#CC 133.4; ΔH 250.7 - 244.0 = 6.7 kcal/mol